**Isomers (computed, gas phase, 298.15 K)**

**C13H13N3O2 (±3 kJ/mol)**

isomer: ΔH relative to the lowest isomer listed (kJ/mol)
C=C[C@H](CC#N)N/C=C/c1ccc([N+](=O)[O-])cc1: 396
N[C@H](Cc1ccc([N+](=O)[O-])cc1)c1ccncc1: 270
N[C@H](Cc1ccncc1)c1ccc([N+](=O)[O-])cc1: 270
Nc1ccc(NC(=O)NOc2ccccc2)cc1: 105
COc1ccc(NC(=O)Nc2ccncc2)cc1: 0

**C5H9NO5 (±2 kJ/mol)**

CC(=O)OCCCO[N+](=O)[O-]: 207
COCC[C@H](C(=O)O)[N+](=O)[O-]: 128
COC(=O)C[C@H](CO)[N+](=O)[O-]: 105
O=C(O)CC[C@H](CO)[N+](=O)[O-]: 64
NC(=O)C[C@H](O)CC(=O)OO: 0

**C2H6BNO3 (±0.7 kJ/mol)**

OB(O)[N@]1C[C@H]1O: 3
OB(O)[N@]1C[C@@H]1O: 0

**C16H25ClN4O2S (±1.4 kJ/mol)**

CC(C)[C@]1(Sc2noc(Cl)n2)CC[C@@H]2[C@H]1[C@H](CN)CC[C@H]2/C=N/O: 28
CC(C)[C@]1(Sc2noc(Cl)n2)CC[C@@H]2[C@H]1[C@@H](CN)CC[C@@H]2/C=N\O: 14
CC(C)[C@]1(Sc2noc(Cl)n2)CC[C@H]2[C@H]1[C@@H](CN)CC[C@H]2/C=N/O: 12
CC(C)[C@]1(Sc2noc(Cl)n2)CC[C@H]2[C@H]1[C@@H](CN)CC[C@@H]2/C=N\O: 0

**C10H16O4 (±1 kJ/mol)**

CC(=O)CCC(=O)O[C@H](C)C[C@H]1CO1: 3
CC(=O)CCC(=O)O[C@H](C)C[C@@H]1CO1: 0

**C11H15ClS (±2 kJ/mol)**

C#C[C@H]1[C@H](C)CS[C@H]2CCC[C@@]12Cl: 143
CSCC[C@H](CCl)c1ccccc1: 16
CC(C)CSCc1ccc(Cl)cc1: 5
CS[C@H](Cl)CCc1ccc(C)cc1: 0

**C6H6BrNO (±1.7 kJ/mol)**

Brc1nc(C2CC2)co1: 131
OCc1ncccc1Br: 0

**C15H26N2O4 (±4 kJ/mol)**

CN([C@H]1CCCOC1)[C@]1(C(=O)O)CCCCC[C@H]1/C=N\O: 206
C=C(CCO)[C@H]1OCC[C@H]1NC(=O)[C@@H]1CC[C@H](O)CN1C: 73
O=C(O[C@]12CCCC[C@H]1CNCO2)[C@H]1CCN[C@H]1CCO: 0